Computed conformers (isolated molecules, atoms numbered as in the SMILES, hydrogens last, ±0.4 kJ/mol):

**NC(=O)c1nccc(C=O)n1**

| conformer | shape | relative energy (kJ/mol) |
| --- | --- | --- |
| 1 | H12-N1-C2-O3 -179°; N1-C2-C4-N5 0°; C7-C8-C9-O10 0° | 0.00 |
| 2 | H12-N1-C2-O3 -179°; N1-C2-C4-N5 -180°; C7-C8-C9-O10 0° | 2.88 |
| 3 | H12-N1-C2-O3 1°; N1-C2-C4-N5 -179°; C7-C8-C9-O10 -180° | 15.51 |
| 4 | H12-N1-C2-O3 -1°; N1-C2-C4-N5 0°; C7-C8-C9-O10 179° | 22.42 |

**NC(=O)c1nccc(Cc2ccccc2)n1**

| conformer | shape | relative energy (kJ/mol) |
| --- | --- | --- |
| 1 | H17-N1-C2-O3 179°; N1-C2-C4-N5 1°; C7-C8-C9-C10 92°; C8-C9-C10-C11 66° | 0.00 |
| 2 | H17-N1-C2-O3 1°; N1-C2-C4-N5 1°; C7-C8-C9-C10 28°; C8-C9-C10-C11 73° | 1.08 |
| 3 | H17-N1-C2-O3 178°; N1-C2-C4-N5 3°; C7-C8-C9-C10 66°; C8-C9-C10-C11 67° | 1.62 |
| 4 | H17-N1-C2-O3 -179°; N1-C2-C4-N5 -1°; C7-C8-C9-C10 -51°; C8-C9-C10-C11 112° | 1.93 |
| 5 | H17-N1-C2-O3 2°; N1-C2-C4-N5 -178°; C7-C8-C9-C10 16°; C8-C9-C10-C11 -97° | 2.51 |

**NC(=O)c1nccc([N+](=O)[O-])n1**

| conformer | shape | relative energy (kJ/mol) |
| --- | --- | --- |
| 1 | H13-N1-C2-O3 180°; N1-C2-C4-N5 180°; C7-C8-N9-O10 -1° | 0.00 |
| 2 | H13-N1-C2-O3 0°; N1-C2-C4-N5 0°; C7-C8-N9-O10 179° | 3.65 |

**NCc1ccnc(CN)n1**

| conformer | shape | relative energy (kJ/mol) |
| --- | --- | --- |
| 1 | H11-N1-C2-C3 -167°; N1-C2-C3-C4 16°; N6-C7-C8-N9 22°; C7-C8-N9-H19 66° | 0.00 |
| 2 | H11-N1-C2-C3 63°; N1-C2-C3-C4 -133°; N6-C7-C8-N9 142°; C7-C8-N9-H19 51° | 1.36 |
| 3 | H11-N1-C2-C3 -57°; N1-C2-C3-C4 180°; N6-C7-C8-N9 11°; C7-C8-N9-H19 63° | 1.53 |
| 4 | H11-N1-C2-C3 50°; N1-C2-C3-C4 150°; N6-C7-C8-N9 27°; C7-C8-N9-H19 -43° | 3.20 |
| 5 | H11-N1-C2-C3 54°; N1-C2-C3-C4 126°; N6-C7-C8-N9 150°; C7-C8-N9-H19 167° | 3.69 |

**NCc1nccc(-c2ccccc2)n1**

| conformer | shape | relative energy (kJ/mol) |
| --- | --- | --- |
| 1 | H15-N1-C2-C3 49°; N1-C2-C3-N4 -33°; C6-C7-C8-C9 159° | 0.00 |
| 2 | H15-N1-C2-C3 -48°; N1-C2-C3-N4 31°; C6-C7-C8-C9 157° | 0.07 |
| 3 | H15-N1-C2-C3 -67°; N1-C2-C3-N4 144°; C6-C7-C8-C9 156° | 0.39 |
| 4 | H15-N1-C2-C3 -166°; N1-C2-C3-N4 -155°; C6-C7-C8-C9 -24° | 2.55 |
| 5 | H15-N1-C2-C3 -166°; N1-C2-C3-N4 33°; C6-C7-C8-C9 160° | 2.99 |

**NCc1nccc(O)n1**

| conformer | shape | relative energy (kJ/mol) |
| --- | --- | --- |
| 1 | H10-N1-C2-C3 -62°; N1-C2-C3-N4 -8°; C6-C7-O8-H16 180° | 0.00 |
| 2 | H10-N1-C2-C3 -163°; N1-C2-C3-N4 29°; C6-C7-O8-H16 -180° | 3.18 |
| 3 | H10-N1-C2-C3 52°; N1-C2-C3-N4 148°; C6-C7-O8-H16 -179° | 4.65 |
| 4 | H10-N1-C2-C3 -50°; N1-C2-C3-N4 -155°; C6-C7-O8-H16 -1° | 20.05 |
| 5 | H10-N1-C2-C3 -163°; N1-C2-C3-N4 30°; C6-C7-O8-H16 0° | 23.41 |